Electron affinities of radicals (calculated, gas phase, 298.15 K, ±0.5 kcal/mol)

radical                anion                   electron affinity (kcal/mol)
CCC1CCC2(N[NH])CCNC12  CCC1CCC2(N[NH-])CCNC12  5.8
CCC1CCC2([N]N)CCNC12   CCC1CCC2([N-]N)CCNC12   6.8
CCC1CCC2(NN)CC[N]C12   CCC1CCC2(NN)CC[N-]C12   24.5